Computed enthalpies of isomers of C14H18O (isolated molecules, 298.15 K, machine-learned potential, ±1 kJ/mol)

isomer: enthalpy above the lowest of these (kJ/mol)
- Cc1ccc(/C(=C\CCO)C2CC2)cc1: 0
- Cc1ccc(/C(=C/CCO)C2CC2)cc1: 9